**Geometry and vibrations, calculated (gas phase, Å, at the energy minimum)**

COc1c(S(C)(=O)=O)nnn1C(=O)C/N=C\c1ccccn1, C12H13N5O4S:

35
C12H13N5O4S
C 2.189 0.861 -2.966
C 2.585 -1.342 -1.402
H 4.595 -1.368 -2.159
C 0.645 -2.825 0.319
N 1.379 -0.755 -1.390
C 0.517 -1.476 0.985
N 2.030 -3.226 0.161
C 2.817 -2.553 -0.581
H 1.982 1.734 -3.566
C 1.195 0.316 -2.159
H -5.307 2.257 2.269
H -0.174 2.742 0.995
H 0.149 -3.552 0.966
C 3.639 -0.864 -2.180
C 0.371 2.027 1.606
N -2.729 -0.623 -0.021
C -1.211 0.344 1.303
H 0.836 2.526 2.448
O -4.306 1.904 -0.360
N -1.723 -1.427 0.032
H 0.207 0.758 -2.129
H 1.124 1.491 1.031
C 3.438 0.257 -2.973
H -4.010 1.326 3.077
O -2.731 2.971 1.240
H 0.109 -2.802 -0.627
H 3.834 -2.936 -0.650
S -3.534 1.855 0.839
H 4.239 0.650 -3.583
C -2.453 0.484 0.733
O 1.358 -0.929 1.635
C -4.603 1.432 2.173
H -5.124 0.512 1.922
O -0.561 1.090 2.182
N -0.772 -0.864 0.832

Harmonic vibrations (cm^-1): 5, 14, 22, 36, 63, 73, 108, 121, 139, 145, 148, 172, 186, 205, 222, 230, 256, 285, 308, 322, 351, 383, 402, 414, 433, 468, 482, 523, 551, 554, 556, 619, 636, 684, 707, 716, 754, 767, 772, 795, 826, 874, 912, 949, 972, 978, 979, 991, 1013, 1016, 1018, 1019, 1027, 1068, 1090, 1124, 1161, 1169, 1179, 1183, 1217, 1226, 1255, 1265, 1282, 1320, 1327, 1348, 1354, 1382, 1392, 1408, 1426, 1460, 1463, 1469, 1470, 1471, 1503, 1507, 1511, 1616, 1620, 1634, 1694, 1827, 3055, 3056, 3058, 3106, 3129, 3146, 3165, 3168, 3175, 3181, 3192, 3205, 3217
Zero-point energy: 679 kJ/mol
Entropy at 298.15 K (vibrations below 60 cm^-1 counted as 60): 621.7 J/(mol K)
Rotational constants (GHz): 0.519, 0.163, 0.149

COc1c(S)ccc(O)c1NC(C)=O, C9H11NO3S:

25
C9H11NO3S
H 3.491 -1.652 0.331
S -0.699 -3.756 -1.037
H 2.321 1.523 0.813
C -2.024 -0.544 -1.544
C 0.268 -2.415 -0.424
H -0.543 3.949 1.822
O 1.264 2.690 0.288
H -1.535 0.400 -1.789
H -1.060 4.000 0.144
C 2.427 -1.530 0.194
C 1.870 -0.296 0.530
C -0.290 -1.178 -0.123
H -3.101 -0.413 -1.530
C -0.912 3.343 0.998
O -1.648 -0.971 -0.229
C 0.490 -0.121 0.366
C 1.644 -2.577 -0.256
H -1.203 0.856 0.928
H -1.750 -1.300 -2.279
O 2.683 0.642 1.053
C 0.145 2.333 0.642
H -1.861 2.893 1.280
H 2.095 -3.535 -0.473
N -0.229 1.036 0.748
H -1.841 -3.379 -0.452

Harmonic vibrations (cm^-1): 46, 59, 78, 91, 122, 133, 176, 180, 207, 220, 257, 304, 321, 341, 361, 387, 416, 512, 548, 565, 592, 595, 648, 655, 723, 749, 772, 805, 830, 871, 922, 961, 996, 1007, 1037, 1063, 1094, 1158, 1184, 1212, 1220, 1256, 1279, 1310, 1353, 1409, 1414, 1464, 1480, 1492, 1498, 1499, 1515, 1527, 1569, 1633, 1646, 1722, 2708, 3029, 3061, 3107, 3146, 3151, 3153, 3193, 3214, 3390, 3609
Zero-point energy: 504 kJ/mol
Entropy at 298.15 K (vibrations below 60 cm^-1 counted as 60): 500.5 J/(mol K)
Rotational constants (GHz): 1.031, 0.439, 0.321

COc1c(S)ncnc1C(=O)Nc1cncnc1, C10H9N5O2S:

27
C10H9N5O2S
C -2.274 1.271 2.065
S 2.295 -0.923 -4.388
N -3.077 1.660 3.058
N 1.266 -1.615 -0.111
C 1.005 -0.325 -2.094
C 2.136 -2.355 -0.776
H -0.068 -1.184 1.417
N -0.599 -0.347 1.215
H -0.937 -1.428 3.575
N -2.337 -0.162 4.398
C -1.463 0.143 2.196
H 3.191 -1.917 -4.421
C 1.002 1.938 -2.723
H -2.273 1.856 1.160
H 0.795 2.319 -1.727
C -3.069 0.930 4.168
O 0.442 0.625 -2.874
H 0.508 2.555 -3.466
C -0.302 0.228 0.020
C 0.696 -0.586 -0.766
C 1.928 -1.200 -2.702
H 2.598 -3.171 -0.239
C -1.541 -0.543 3.408
N 2.501 -2.204 -2.051
H -3.724 1.250 4.967
H 2.075 1.911 -2.919
O -0.773 1.272 -0.389

Harmonic vibrations (cm^-1): 23, 34, 54, 75, 82, 130, 142, 182, 198, 201, 217, 244, 254, 341, 356, 374, 412, 415, 448, 496, 521, 536, 596, 625, 639, 648, 689, 738, 749, 768, 832, 841, 878, 917, 928, 955, 978, 979, 1002, 1029, 1053, 1130, 1168, 1177, 1194, 1204, 1216, 1216, 1249, 1269, 1298, 1322, 1373, 1400, 1447, 1462, 1470, 1479, 1497, 1517, 1564, 1580, 1596, 1617, 1632, 1752, 2707, 3040, 3136, 3148, 3174, 3200, 3202, 3246, 3541
Zero-point energy: 507 kJ/mol
Entropy at 298.15 K (vibrations below 60 cm^-1 counted as 60): 534.7 J/(mol K)
Rotational constants (GHz): 1.099, 0.176, 0.154